Heats of reaction (computed, isolated molecules, 298.15 K, from a machine-learned potential, ±3 kJ/mol)

reaction	type	heat of reaction (kJ/mol)
CSN1CCC(NC(C)=O)CC1 + ClCl -> CSN1CCC(NC(=O)CCl)CC1 + Cl	chlorination of a saturated carbon	-114.0
CSN1CCC(NC(C)=O)CC1 + C -> CC + CSN1CCC(NC=O)CC1	exchange of groups with methane	37.0
CSN1CCC(OC(C)=O)CC1 + ClCl -> CC(=O)OC1CCN(SCCl)CC1 + Cl	chlorination of a saturated carbon	-114.7
CSN1CCC(OC(C)=O)CC1 + C -> CC + CSN1CCC(OC=O)CC1	exchange of groups with methane	41.6
CSN1CCC(S(C)(=O)=O)CC1 + ClCl -> CSN1CCC(S(C)(=O)=O)CC1Cl + Cl	chlorination of a saturated carbon	-147.4
CSN1CCC(S(C)(=O)=O)CC1 + ClCl -> CSN1CCC(S(=O)(=O)CCl)CC1 + Cl	chlorination of a saturated carbon	-98.1
CSN1CCC(S)CC1 + ClCl -> CSN1CCC(S)(Cl)CC1 + Cl	chlorination of a saturated carbon	-126.1
CSN1CCC(S)CC1 + ClCl -> CSN1CCC(S)C(Cl)C1 + Cl	chlorination of a saturated carbon	-124.3
ClC1CCN(Br)CC1 + ClCl -> ClC1CCN(Br)CC1Cl + Cl	chlorination of a saturated carbon	-118.1
ClC1CCN(Br)CC1 + O -> OC1CCN(Br)CC1 + Cl	exchange of chlorine for hydroxyl	22.7
ClC1CCN(C2CC2)CC1 + [H][H] -> CCCN1CCC(Cl)CC1	opening of the three-membered ring with hydrogen	-143.4
ClC1CCN(C2CC2)CC1 + [H][H] -> CC(C)N1CCC(Cl)CC1	opening of the three-membered ring with hydrogen	-146.6